Computed positions (Å) and forces (eV/Å, ±0.009), a distorted molecule. Atoms in the order of the SMILES, hydrogens last

**C=C(C)CC(=S)OC(F)(F)F**

Energy above the relaxed shape: 0.283 eV

{"atoms": ["C", "C", "C", "C", "C", "S", "O", "C", "F", "F", "F", "H", "H", "H", "H", "H", "H", "H"],
 "positions": [[0.548, -1.998, 1.033], [-0.037, -1.385, 0.013], [0.386, -1.568, -1.433], [-1.186, -0.431, 0.209], [-0.857, 0.952, -0.178], [-1.424, 1.775, -1.447], [0.082, 1.427, 0.707], [0.583, 2.694, 0.624], [1.251, 2.792, -0.511], [-0.303, 3.623, 0.682], [1.455, 2.811, 1.621], [1.378, -2.68, 0.89], [0.219, -1.842, 2.12], [-0.447, -2.018, -1.977], [0.694, -0.669, -1.848], [1.251, -2.24, -1.47], [-2.095, -0.787, -0.361], [-1.483, -0.452, 1.276]],
 "forces": [[-0.237, -0.026, 1.998], [0.078, 0.282, -0.742], [-0.141, -2.172, 1.638], [-1.61, -1.314, 0.541], [0.295, 0.925, -0.339], [-0.192, -0.164, -0.006], [-0.569, -0.408, 0.713], [1.399, -1.37, -0.612], [0.45, 0.554, -0.348], [-0.859, 0.939, 0.406], [-0.414, 0.162, -0.036], [-0.087, 0.048, -0.067], [0.439, -0.164, -1.812], [0.16, 0.217, -0.234], [0.26, 1.786, -0.979], [-0.285, 0.004, -0.063], [1.083, 0.529, 0.376], [0.231, 0.171, -0.429]]}